Heats of reaction (calculated, gas phase, 298.15 K, machine-learned potential, ±0.03 eV)

reaction	ΔH (eV)
O=C(CCCCl)Nc1cccc(S)c1 + hydrogen chloride (Cl) = CCCC(=O)Nc1cccc(S)c1 + chlorine (ClCl)	1.303
C#CCNS(=O)(=O)c1cc(N)cc([N+](=O)[O-])c1 + water (O) = C#CCNS(=O)(=O)c1cccc(N)c1 + nitric acid (O[N+](=O)[O-])	1.273
CCC(C)Cc1ccccc1 + N-methylacetamide (CNC(C)=O) = CC(=O)NCCC(C)Cc1ccccc1 + methane (C)	-0.294
CC(C)(C)C(Cl)C(N)CF + hydrogen chloride (Cl) = CC(C)(C)CC(N)CF + chlorine (ClCl)	1.205
CC(=O)NC(C)N + O=CNCS = CC(=O)NC(N)C(=O)NCS + methane (C)	-0.540
NC(=O)c1ccc(NC(=O)NBr)cc1 = N#Cc1ccc(NC(=O)NBr)cc1 + water (O)	0.770
O=C(Nc1ccncn1)c1cc2csnc2cc1Cl + hydrogen chloride (Cl) = O=C(Nc1ccncn1)c1ccc2nscc2c1 + chlorine (ClCl)	1.103
O=CC(=CC1CC=CCC1)C1CCC1 = C=CC=C(C=O)C1CCC1 + 1,3-butadiene (C=CC=C)	1.492
COc1cnnc(S)c1[N+](=O)[O-] + water (O) = COc1cnnc(S)c1 + nitric acid (O[N+](=O)[O-])	0.826
CC(=O)Nc1nccc(S(=O)(=O)CCl)n1 + hydrogen chloride (Cl) = CC(=O)Nc1nccc(S(C)(=O)=O)n1 + chlorine (ClCl)	0.993
C=Cc1c(Cl)ccnc1P(=O)(O)O + hydrogen chloride (Cl) = C=Cc1cccnc1P(=O)(O)O + chlorine (ClCl)	1.104
CSC(Cl)C(=O)OCCl + hydrogen chloride (Cl) = CSCC(=O)OCCl + chlorine (ClCl)	1.097